# Tautomers (computed, gas phase, 298.15 K, from a machine-learned potential, ±0.3 kcal/mol)

tautomer A,tautomer B,ΔH (A to B) (kcal/mol),ΔG (A to B) (kcal/mol)
OC=CSCCc1ccccc1,O=CCSCCc1ccccc1,-4.1,-4.9
OC=CSCCl,O=CCSCCl,-5.1,-5.3
OC=CSCO,O=CCSCO,-4.5,-4.6
OC=CSCS,O=CCSCS,-4.4,-4.4